Isomers of C13H21ClN4O3S (calculated, gas phase, 298.15 K, machine-learned potential, ±0.014 eV)

isomer,relative enthalpy (eV)
OCCc1nc(Cl)nn1C[C@H]1[C@H]2CCCS[C@H]2CO[C@@H]1NO,0.046
OCCc1nc(Cl)nn1C[C@H]1[C@H]2CCCS[C@H]2CO[C@H]1NO,0.011
OCCc1nc(Cl)nn1C[C@H]1[C@H]2CCCS[C@@H]2CO[C@H]1NO,0.023
OCCc1nc(Cl)nn1C[C@H]1[C@H]2CCCS[C@@H]2CO[C@@H]1NO,0.000